Electron affinities of radicals (computed, gas phase, 298.15 K, ±0.02 eV)

radical                anion                   electron affinity (eV)
[NH]C(=O)CC(Br)C1CCC1  [NH-]C(=O)CC(Br)C1CCC1  3.161